Relaxed molecules: computed positions (nm); atoms in the order of the SMILES, hydrogens last

{"atoms": ["C", "O", "C", "C", "O", "C", "C", "C", "O", "H", "H", "H", "H", "H", "H", "H", "H", "H", "H"],
 "positions": [[0.1994, 0.2734, 0.0691], [0.1434, 0.1456, 0.0473], [0.004, 0.1527, 0.0342], [-0.057, 0.0162, 0.0096], [-0.1773, 0.011, -0.0111], [0.0307, -0.1019, 0.013], [-0.0035, -0.2212, -0.0384], [-0.1342, -0.2544, -0.1061], [-0.2425, -0.2597, -0.0155], [0.1773, 0.3406, -0.0143], [0.3068, 0.2604, 0.0773], [0.161, 0.3178, 0.1613], [-0.0252, 0.2171, -0.0496], [-0.0425, 0.1936, 0.1247], [0.1285, -0.0877, 0.0565], [0.0696, -0.3009, -0.0309], [-0.1533, -0.1816, -0.1854], [-0.1272, -0.3529, -0.1515], [-0.2578, -0.1678, 0.0098]]}

SMILES: COCC(=O)/C=C\CO

{"atoms": ["N", "C", "C", "C", "C", "N", "N", "O", "H", "H", "H"],
 "positions": [[0.286, -0.244, 0.0632], [0.2082, -0.1622, 0.0375], [0.1105, -0.0634, 0.0074], [-0.0184, -0.0505, 0.0465], [-0.0596, 0.0691, -0.0191], [-0.1813, 0.1323, -0.007], [0.0372, 0.121, -0.091], [0.1472, 0.0371, -0.0737], [-0.0744, -0.1146, 0.1121], [-0.1955, 0.2047, -0.0756], [-0.26, 0.0701, -0.0003]]}

SMILES: N#Cc1cc(N)no1

{"atoms": ["N", "C", "C", "C", "C", "C", "C", "C", "C", "C", "C", "C", "C", "N", "O", "C", "C", "H", "H", "H", "H", "H", "H", "H", "H", "H", "H", "H", "H"],
 "positions": [[0.3819, 0.4444, 0.5365], [0.3407, 0.3758, 0.4527], [0.2895, 0.291, 0.3491], [0.1516, 0.2709, 0.3369], [0.1023, 0.1892, 0.2369], [0.1886, 0.1256, 0.1466], [0.1419, 0.0381, 0.0394], [0.0138, 0.0093, 0.0093], [-0.0228, -0.0791, -0.0985], [-0.1504, -0.1099, -0.13], [-0.1848, -0.1993, -0.2378], [-0.3106, -0.232, -0.2712], [-0.336, -0.3252, -0.3839], [-0.4677, -0.35, -0.4083], [-0.247, -0.377, -0.4489], [0.3262, 0.1468, 0.1605], [0.377, 0.2287, 0.2601], [0.0844, 0.3195, 0.4061], [-0.0045, 0.1747, 0.2292], [0.2198, -0.0072, -0.021], [-0.0675, 0.0524, 0.0666], [0.0578, -0.1229, -0.1565], [-0.2314, -0.0666, -0.0724], [-0.1046, -0.2432, -0.2961], [-0.3949, -0.1914, -0.2167], [-0.491, -0.4066, -0.4878], [-0.5401, -0.2993, -0.3616], [0.3942, 0.0985, 0.0915], [0.4834, 0.2445, 0.2696]]}

SMILES: N#Cc1ccc(/C=C/C=C/C=C/C(N)=O)cc1

{"atoms": ["Cl", "C", "C", "C", "C", "C", "C", "C", "C", "Cl", "C", "C", "H", "H", "H", "H", "H", "H", "H", "H", "H", "H", "H", "H"],
 "positions": [[0.0291, -0.4212, 0.1846], [0.0651, -0.2474, 0.2102], [-0.0169, -0.159, 0.119], [0.0146, -0.1782, -0.0285], [-0.0673, -0.0861, -0.1192], [-0.0382, 0.0596, -0.0959], [-0.128, 0.1419, -0.0284], [-0.0989, 0.2757, -0.0034], [0.0221, 0.3276, -0.0469], [0.0597, 0.494, -0.0165], [0.1137, 0.2481, -0.1148], [0.0827, 0.115, -0.1387], [0.1716, -0.2355, 0.1922], [0.0441, -0.2277, 0.3149], [0.0032, -0.0553, 0.1479], [-0.1231, -0.1771, 0.1372], [-0.0045, -0.282, -0.0562], [0.1212, -0.16, -0.0451], [-0.1736, -0.105, -0.1031], [-0.046, -0.1111, -0.2234], [-0.2224, 0.1012, 0.0053], [-0.1692, 0.339, 0.0488], [0.2071, 0.2906, -0.1482], [0.1538, 0.0532, -0.1922]]}

SMILES: ClCCCCc1ccc(Cl)cc1